# Computed conformers (isolated molecules, atoms numbered as in the SMILES, hydrogens last, machine-learned potential, ±0.4 kJ/mol)

## O=C(Nc1ccccc1C(=O)Nc1ncno1)c1ncsn1

{"conformer": "1", "shape": "O1-C2-N3-C4 0°; C2-N3-C4-C5 -12°; C8-C9-C10-O11 -152°; C9-C10-N12-C13 -179°; C10-N12-C13-N14 -167°; hydrogen bond N3-H···O11 1.91 Å", "relative_energy_kj_per_mol": 0.0}
{"conformer": "2", "shape": "O1-C2-N3-C4 -1°; C2-N3-C4-C5 -10°; C8-C9-C10-O11 -153°; C9-C10-N12-C13 -177°; C10-N12-C13-N14 -173°; hydrogen bond N3-H···O11 1.88 Å", "relative_energy_kj_per_mol": 1.3}
{"conformer": "3", "shape": "O1-C2-N3-C4 1°; C2-N3-C4-C5 10°; C8-C9-C10-O11 153°; C9-C10-N12-C13 177°; C10-N12-C13-N14 -12°; hydrogen bond N3-H···O11 1.90 Å", "relative_energy_kj_per_mol": 5.7}
{"conformer": "4", "shape": "O1-C2-N3-C4 1°; C2-N3-C4-C5 10°; C8-C9-C10-O11 153°; C9-C10-N12-C13 178°; C10-N12-C13-N14 -12°; hydrogen bond N3-H···O11 1.89 Å", "relative_energy_kj_per_mol": 6.8}
{"conformer": "5", "shape": "O1-C2-N3-C4 1°; C2-N3-C4-C5 13°; C8-C9-C10-O11 143°; C9-C10-N12-C13 -35°; C10-N12-C13-N14 -180°; hydrogen bond N3-H···O11 1.96 Å", "relative_energy_kj_per_mol": 8.5}

## O=C(Nc1ccccc1C(=O)O)c1cnsn1

{"conformer": "1", "shape": "O1-C2-N3-C4 0°; C2-N3-C4-C5 0°; C8-C9-C10-O11 -180°; C9-C10-O12-H23 -180°; O1-C2-C13-C14 1°; hydrogen bond N3-H···O11 1.84 Å", "relative_energy_kj_per_mol": 0.0}
{"conformer": "2", "shape": "O1-C2-N3-C4 0°; C2-N3-C4-C5 -1°; C8-C9-C10-O11 0°; C9-C10-O12-H23 180°; O1-C2-C13-C14 0°", "relative_energy_kj_per_mol": 12.2}
{"conformer": "3", "shape": "O1-C2-N3-C4 0°; C2-N3-C4-C5 2°; C8-C9-C10-O11 179°; C9-C10-O12-H23 180°; O1-C2-C13-C14 175°; hydrogen bond N3-H···O11 1.80 Å", "relative_energy_kj_per_mol": 19.0}
{"conformer": "4", "shape": "O1-C2-N3-C4 0°; C2-N3-C4-C5 -8°; C8-C9-C10-O11 -156°; C9-C10-O12-H23 8°; O1-C2-C13-C14 1°; hydrogen bond N3-H···O11 1.87 Å", "relative_energy_kj_per_mol": 25.1}
{"conformer": "5", "shape": "O1-C2-N3-C4 -8°; C2-N3-C4-C5 -132°; C8-C9-C10-O11 32°; C9-C10-O12-H23 180°; O1-C2-C13-C14 -2°", "relative_energy_kj_per_mol": 29.2}